**Computed bond lengths and angles of C[S@@](=O)[C@@H]1CC[C@@H](c2ccncc2)C1 (gas phase, atoms numbered as in the SMILES, hydrogens last)**

bond,length (Å)
C1-S2,1.796
S2=O3,1.486
S2-C4,1.819
C4-C5,1.543
C5-C6,1.531
C6-C7,1.531
C7-C8,1.501
C8:C9,1.391
C9:C10,1.391
C10:N11,1.334
N11:C12,1.336
C12:C13,1.388
C7-C14,1.534
C14-C4,1.540
C13:C8,1.395

angle,value (degrees)
C1-S2-O3,106.4
C1-S2-C4,97.5
O3-S2-C4,106.8
S2-C4-C5,112.0
S2-C4-C14,108.2
C5-C4-C14,106.1
C4-C5-C6,105.2
C5-C6-C7,103.2
C6-C7-C8,115.5
C6-C7-C14,101.9
C8-C7-C14,114.1
C7-C8-C9,121.1
C7-C8-C13,122.1
C9-C8-C13,116.7